**Conformers (calculated, gas phase, atoms numbered as in the SMILES, hydrogens last, from a machine-learned potential, ±0.1 kcal/mol)**

O=C(COc1cnccn1)c1ccccc1

conformer	shape	ΔE (kcal/mol)
1	O1-C2-C3-O4 -2°; C2-C3-O4-C5 -72°; C3-O4-C5-C6 173°; O1-C2-C11-C12 0°	0.00
2	O1-C2-C3-O4 0°; C2-C3-O4-C5 -74°; C3-O4-C5-C6 174°; O1-C2-C11-C12 -2°	0.02
3	O1-C2-C3-O4 155°; C2-C3-O4-C5 -63°; C3-O4-C5-C6 -179°; O1-C2-C11-C12 153°	0.61

O=C(COc1cnsn1)OCCO

conformer	shape	ΔE (kcal/mol)
1	O1-C2-C3-O4 -33°; C2-C3-O4-C5 -62°; C3-O4-C5-C6 178°; O1-C2-O10-C11 9°; C2-O10-C11-C12 73°	0.00
2	O1-C2-C3-O4 27°; C2-C3-O4-C5 64°; C3-O4-C5-C6 -179°; O1-C2-O10-C11 -9°; C2-O10-C11-C12 -108°; hydrogen bond O13-H···N9 2.21 Å	0.48
3	O1-C2-C3-O4 -9°; C2-C3-O4-C5 -71°; C3-O4-C5-C6 174°; O1-C2-O10-C11 0°; C2-O10-C11-C12 177°	1.18
4	O1-C2-C3-O4 -167°; C2-C3-O4-C5 69°; C3-O4-C5-C6 -179°; O1-C2-O10-C11 8°; C2-O10-C11-C12 -72°; hydrogen bond O13-H···O1 1.92 Å	1.34
5	O1-C2-C3-O4 -6°; C2-C3-O4-C5 -71°; C3-O4-C5-C6 173°; O1-C2-O10-C11 -1°; C2-O10-C11-C12 -81°	2.33

O=C(COc1ncn[nH]1)NC(=O)[C@H]1C[C@H]2CCCC[C@H]2N1

conformer	shape	ΔE (kcal/mol)
1	O1-C2-C3-O4 -5°; C2-C3-O4-C5 -73°; C3-O4-C5-N6 -11°; O1-C2-N10-C11 -174°; C2-N10-C11-O12 3°; C14 on C15 equatorial; N21 on C20 axial; hydrogen bond N10-H···N21 2.10 Å	0.00
2	O1-C2-C3-O4 -174°; C2-C3-O4-C5 -173°; C3-O4-C5-N6 2°; O1-C2-N10-C11 -3°; C2-N10-C11-O12 -179°; C14 on C15 equatorial; N21 on C20 axial; hydrogen bond N21-H···O12 2.17 Å	4.08
3	O1-C2-C3-O4 -3°; C2-C3-O4-C5 -73°; C3-O4-C5-N6 -11°; O1-C2-N10-C11 -176°; C2-N10-C11-O12 2°	4.45
4	O1-C2-C3-O4 9°; C2-C3-O4-C5 -174°; C3-O4-C5-N6 -1°; O1-C2-N10-C11 10°; C2-N10-C11-O12 -2°; C14 on C15 equatorial; N21 on C20 axial; hydrogen bond N10-H···N21 2.03 Å	7.61
5	O1-C2-C3-O4 176°; C2-C3-O4-C5 -78°; C3-O4-C5-N6 -2°; O1-C2-N10-C11 -18°; C2-N10-C11-O12 18°; hydrogen bond N10-H···N21 2.08 Å	8.14